# Computed vibrations (gas phase, harmonic)

## C(#C[C@@H]1CSCC[C@H]2CCCN[C@@H]2C1)c1cccnc1, C17H22N2S

Harmonic vibrations (cm^-1): 12, 24, 30, 80, 89, 100, 126, 134, 194, 209, 232, 252, 278, 297, 338, 348, 365, 383, 405, 426, 438, 456, 491, 495, 510, 538, 574, 592, 604, 631, 646, 705, 719, 741, 776, 819, 826, 837, 854, 875, 893, 906, 913, 942, 947, 951, 973, 986, 1004, 1014, 1033, 1043, 1065, 1069, 1088, 1100, 1123, 1133, 1134, 1147, 1162, 1169, 1196, 1210, 1213, 1224, 1250, 1259, 1262, 1278, 1280, 1304, 1312, 1314, 1332, 1339, 1348, 1361, 1365, 1375, 1381, 1387, 1393, 1404, 1419, 1442, 1461, 1467, 1478, 1486, 1488, 1497, 1501, 1506, 1512, 1606, 1635, 2294, 2986, 3004, 3017, 3022, 3026, 3026, 3028, 3047, 3057, 3063, 3065, 3073, 3080, 3090, 3098, 3110, 3116, 3177, 3179, 3196, 3211, 3485
Zero-point energy: 9.855 eV
Entropy at 298.15 K (vibrations below 60 cm^-1 counted as 60): 569.0 J/(mol K)
Rotational constants (GHz): 0.678, 0.126, 0.114

## C(#C[C@@H]1N[C@@H]2CCC[C@@H]2O1)O/N=C/c1ccc2nonc2n1, C14H13N5O3

Harmonic vibrations (cm^-1): 5, 17, 22, 52, 56, 88, 110, 130, 168, 178, 216, 239, 242, 289, 322, 354, 395, 397, 411, 459, 462, 478, 485, 571, 577, 588, 612, 627, 665, 667, 672, 766, 802, 807, 826, 832, 838, 842, 862, 877, 894, 904, 913, 920, 944, 955, 974, 980, 983, 1006, 1020, 1029, 1054, 1060, 1076, 1122, 1156, 1158, 1204, 1206, 1242, 1246, 1272, 1285, 1305, 1321, 1325, 1335, 1346, 1352, 1361, 1363, 1390, 1407, 1416, 1438, 1476, 1480, 1488, 1497, 1510, 1544, 1597, 1654, 1657, 2358, 3010, 3037, 3049, 3051, 3054, 3083, 3101, 3113, 3121, 3169, 3217, 3231, 3498
Zero-point energy: 7.251 eV
Entropy at 298.15 K (vibrations below 60 cm^-1 counted as 60): 576.9 J/(mol K)
Rotational constants (GHz): 1.452, 0.066, 0.065